Tautomeric equilibria, computed (gas phase, 298.15 K, ±0.7 kcal/mol):

{"tautomer_a": "O=C(O)CCN=Cc1ccc(C(F)(F)F)cc1", "tautomer_b": "OC(O)=CCN=Cc1ccc(C(F)(F)F)cc1", "delta_h_a_to_b_kcal_per_mol": 22.6, "delta_g_a_to_b_kcal_per_mol": 22.6, "b_at_equilibrium": "<1"}
{"tautomer_a": "O=C(O)CCN=Cc1ccc([N+](=O)[O-])cc1", "tautomer_b": "O=[N+]([O-])c1ccc(C=NCC=C(O)O)cc1", "delta_h_a_to_b_kcal_per_mol": 22.9, "delta_g_a_to_b_kcal_per_mol": 22.9, "b_at_equilibrium": "<1"}
{"tautomer_a": "O=C(O)CCN=Cc1ccncc1", "tautomer_b": "OC(O)=CCN=Cc1ccncc1", "delta_h_a_to_b_kcal_per_mol": 22.6, "delta_g_a_to_b_kcal_per_mol": 22.6, "b_at_equilibrium": "<1"}